Proton affinities (calculated, gas phase, 298.15 K, machine-learned potential, ±2 kJ/mol)

O=C(O)C1NCCS1

| ion formed | atom | proton affinity (kJ/mol) |
| --- | --- | --- |
| O=C(O)C1[NH2+]CCS1 | N | 902 |
| OC(=[OH+])C1NCCS1 | O | 831 |
| O=C(O)C1NCC[SH+]1 | S | 827 |

O=C(O)C1OC(F)(Cl)CC1Cl

| ion formed | atom | proton affinity (kJ/mol) |
| --- | --- | --- |
| OC(=[OH+])C1OC(F)(Cl)CC1Cl | O | 797 |
| O=C(O)C1[OH+]C(F)(Cl)CC1Cl | O | 760 |
| O=C([OH2+])C1OC(F)(Cl)CC1Cl | O | 711 |

O=C(O)C1SCCC1Br

| ion formed | atom | proton affinity (kJ/mol) |
| --- | --- | --- |
| O=C(O)C1[SH+]CCC1Br | S | 828 |
| OC(=[OH+])C1SCCC1Br | O | 823 |

O=C(O)C1c2cccnc2CCC1C=Nc1ccc2[nH]ncc2c1

| ion formed | atom | proton affinity (kJ/mol) |
| --- | --- | --- |
| O=C(O)C1c2ccc[nH+]c2CCC1C=Nc1ccc2[nH]ncc2c1 | N | 965 |
| O=C(O)C1c2cccnc2CCC1C=[NH+]c1ccc2[nH]ncc2c1 | N | 962 |
| O=C(O)C1c2cccnc2CCC1C=Nc1ccc2[nH][nH+]cc2c1 | N | 916 |

O=C(O)CCOc1cncc2c[nH]cc12

| ion formed | atom | proton affinity (kJ/mol) |
| --- | --- | --- |
| O=C(O)CCOc1c[nH+]cc2c[nH]cc12 | N | 1004 |
| O=C(O)CC[OH+]c1cncc2c[nH]cc12 | O | 855 |
| OC(=[OH+])CCOc1cncc2c[nH]cc12 | O | 853 |

O=C(O)CN(c1nn[nH]n1)c1nnns1

| ion formed | atom | proton affinity (kJ/mol) |
| --- | --- | --- |
| O=C(O)CN(c1nn[nH]n1)c1[nH+]nns1 | N | 887 |
| O=C(O)CN(c1nn[nH]n1)c1n[nH+]ns1 | N | 886 |
| O=C(O)CN(c1nn[nH]n1)c1nn[nH+]s1 | N | 875 |
| O=C(O)CN(c1n[nH]n[nH+]1)c1nnns1 | N | 865 |
| O=C(O)CN(c1nn[nH][nH+]1)c1nnns1 | N | 821 |
| O=C(O)CN(c1n[nH][nH+]n1)c1nnns1 | N | 761 |
| O=C(O)C[NH+](c1nn[nH]n1)c1nnns1 | N | 755 |

O=C(O)COc1nc(S(=O)(=O)c2ccccc2)nn1CO

| ion formed | atom | proton affinity (kJ/mol) |
| --- | --- | --- |
| O=C(O)COc1[nH+]c(S(=O)(=O)c2ccccc2)nn1CO | N | 909 |
| O=C(O)COc1nc(S(=O)(=O)c2ccccc2)[nH+]n1CO | N | 899 |
| O=C(O)COc1nc(S(=O)(=[OH+])c2ccccc2)nn1CO | O | 861 |
| O=C(O)COc1nc(S(=O)(=O)c2ccccc2)nn1C[OH2+] | O | 822 |

O=C(O)Cc1c[nH]nn1

| ion formed | atom | proton affinity (kJ/mol) |
| --- | --- | --- |
| O=C(O)Cc1c[nH]n[nH+]1 | N | 922 |
| O=C(O)Cc1c[nH][nH+]n1 | N | 858 |

O=C(O)Cc1cnn[nH]1

| ion formed | atom | proton affinity (kJ/mol) |
| --- | --- | --- |
| O=C(O)Cc1c[nH+]n[nH]1 | N | 923 |
| O=C(O)Cc1cn[nH+][nH]1 | N | 882 |
| OC(=[OH+])Cc1cnn[nH]1 | O | 766 |

O=C(O)Cc1ncsn1

| ion formed | atom | proton affinity (kJ/mol) |
| --- | --- | --- |
| O=C(O)Cc1nsc[nH+]1 | N | 900 |
| O=C(O)Cc1ncs[nH+]1 | N | 883 |

O=C(O)Cn1cncn1

| ion formed | atom | proton affinity (kJ/mol) |
| --- | --- | --- |
| O=C(O)Cn1c[nH+]cn1 | N | 916 |
| O=C(O)Cn1cnc[nH+]1 | N | 879 |

O=C(O)N(C(=O)Nc1cc[nH]c1)C1CNc2sc(O)nc21

| ion formed | atom | proton affinity (kJ/mol) |
| --- | --- | --- |
| O=C(O)N(C(=O)Nc1cc[nH]c1)C1C[NH2+]c2sc(O)nc21 | N | 953 |
| O=C(O)N(C(=O)Nc1cc[nH]c1)C1CNc2sc(O)[nH+]c21 | N | 948 |
| O=C(O)N(C(=[OH+])Nc1cc[nH]c1)C1CNc2sc(O)nc21 | O | 947 |
| O=C(Nc1cc[nH]c1)N(C(O)=[OH+])C1CNc2sc(O)nc21 | O | 927 |
| O=C(O)N(C(=O)Nc1cc[nH]c1)C1CNc2sc([OH2+])nc21 | O | 733 |